## Computed deprotonation enthalpies of CC(=O)OC(C)CCC(N)=O (isolated molecules, 298.15 K, machine-learned potential, ±2 kJ/mol)

{"ion_formed": "CC(=O)OC(C)CCC([NH-])=O", "atom": "N", "deprotonation_enthalpy_kj_per_mol": 1495}
{"ion_formed": "[CH2-]C(=O)OC(C)CCC(N)=O", "atom": "C", "deprotonation_enthalpy_kj_per_mol": 1514}
{"ion_formed": "CC(=O)OC(C)C[CH-]C(N)=O", "atom": "C", "deprotonation_enthalpy_kj_per_mol": 1548}